**Geometry (computed, gas phase, Å, at the energy minimum)**

O=C(Cc1ccc(Cl)cc1)O/N=C\C(F)F, C10H8ClF2NO2

Rotational constants (GHz): 0.589, 0.291, 0.216

24
O=C(Cc1ccc(Cl)cc1)O/N=C\C(F)F C10H8ClF2NO2
H -0.2984 2.0362 0.6543
C -0.0784 -1.4413 -0.3313
H -2.6612 -0.5314 1.6894
C 0.4523 -1.2418 -1.7286
C 0.1864 -2.3624 1.8924
O 2.5114 -0.0629 -2.2179
H 1.3825 4.1179 -0.7918
C -0.3187 2.9525 0.0685
F -0.4320 4.0099 0.9066
O 0.7239 1.0509 -1.3547
C 0.9139 3.1437 -0.7719
H -1.8359 -0.2435 -0.6264
C -1.0002 -1.7527 2.2745
H -0.3718 -1.0664 -2.4207
H 0.7423 -2.9531 2.6048
C 0.6402 -2.2016 0.5882
C -1.2692 -0.8412 0.0755
F -1.4233 2.9343 -0.7184
N 1.4812 2.2346 -1.4596
H 1.5658 -2.6739 0.2866
C 1.3894 -0.0589 -1.8216
Cl -1.5748 -1.9467 3.8950
C -1.7365 -0.9923 1.3750
H 1.0110 -2.1099 -2.0677

CC(=O)/C(C)=N\O, C4H7NO2

Rotational constants (GHz): 3.065, 2.606, 1.768

14
CC(=O)/C(C)=N\O C4H7NO2
H 2.1218 -1.5601 -1.5360
C -1.1895 -1.1619 1.0800
H -0.9239 1.6966 -1.0983
O 0.5857 1.2578 1.5060
C -0.0440 -0.6388 0.2786
C 0.1258 1.7014 -0.7980
H -1.2748 -2.2365 0.9477
H 0.4339 2.7154 -0.5621
H 0.7074 1.2983 -1.6230
H -1.0301 -0.9288 2.1317
H -2.1215 -0.6862 0.7726
C 0.2827 0.8324 0.4142
O 1.6983 -0.8266 -1.0858
N 0.6282 -1.4628 -0.4278

N#C/N=C\C=C\c1ccc(F)cc1, C10H7FN2

Rotational constants (GHz): 2.457, 0.296, 0.264

20
N#C/N=C\C=C\c1ccc(F)cc1 C10H7FN2
C 0.9776 -1.7597 -0.7392
C 1.6770 -2.6746 0.0362
C 1.7635 -2.4466 1.3965
H 0.8986 -1.9186 -1.8063
C -2.3880 3.7690 -0.1727
H 2.1485 -3.5445 -0.3950
N -2.3219 3.3132 -1.4354
C -0.9947 1.4093 -0.6608
H -1.0327 1.7398 0.3694
C 1.1797 -1.3449 2.0035
C -1.6695 2.2177 -1.6450
C 0.4856 -0.4428 1.2156
H -0.3601 0.0265 -2.0882
H -1.6362 1.8829 -2.6774
C 0.3731 -0.6356 -0.1680
C -0.3492 0.2867 -1.0339
F 2.4353 -3.3186 2.1575
N -2.4917 4.2333 0.8882
H 0.0298 0.4174 1.6848
H 1.2752 -1.2098 3.0703

C#CC/C=C(/OC)C1CC1, C9H12O

Rotational constants (GHz): 1.627, 0.980, 0.696

22
C#CC/C=C(/OC)C1CC1 C9H12O
O -1.5414 0.8430 -1.1679
C -1.1133 -1.1047 0.0485
C 0.1353 1.0252 0.5254
H 0.9857 -1.8202 -0.0239
H -1.5963 2.8273 -0.5730
H 0.8489 1.1311 2.5320
C 0.9322 0.4639 1.6719
H -0.5188 -1.6511 -2.0093
C 2.3527 0.3105 1.3437
C -0.7743 0.3247 -0.1658
C -0.0349 -2.1529 0.0946
H 0.3347 2.0565 0.2744
H -0.1714 -2.9806 0.7740
H -1.9849 -1.2757 0.6671
H 4.5433 0.0907 0.8029
H -0.3625 2.4306 -1.7921
C 3.5169 0.1930 1.0528
H -2.0829 2.4479 -2.2431
C -0.9352 -2.0583 -1.1010
C -1.3775 2.2174 -1.4517
H -1.6869 -2.8193 -1.2407
H 0.5306 -0.4988 1.9812

C#CC/C=C(\OC)C1CC1, C9H12O

Rotational constants (GHz): 1.942, 0.788, 0.638

22
C#CC/C=C(\OC)C1CC1 C9H12O
C 0.0620 0.2530 1.6444
H 3.4615 0.2045 -0.1500
H -1.9735 -0.6007 1.4170
C 0.0456 -1.1868 2.1047
C 0.2480 0.5743 0.2104
C -1.2094 -0.3667 2.1412
H 2.6213 0.0234 1.4027
H -2.5967 -1.1664 -4.3009
H 2.3048 -1.1242 0.0840
H 0.5359 -1.4240 3.0367
C -0.7458 0.7459 -0.6658
C -2.0067 -0.5385 -3.6815
H -1.7634 0.6900 -0.3095
C 2.5277 -0.0832 0.3226
C -0.5307 1.0475 -2.1216
C -1.3337 0.1803 -2.9860
O 1.5387 0.7845 -0.2114
H 0.1136 -1.9443 1.3382
H 0.5246 0.9351 -2.3635
H -1.5746 -0.0387 3.1018
H 0.5455 0.9484 2.3196
H -0.7947 2.0866 -2.3330